Conformers of C=CCC[C@H](Cl)C=O (computed, isolated molecules, atoms numbered as in the SMILES, hydrogens last, machine-learned potential, ±0.1 kcal/mol)

conformer: shape | ΔE (kcal/mol)
- 1: C1-C2-C3-C4 114°; C2-C3-C4-C5 -61°; C3-C4-C5-Cl6 -65°; C4-C5-C7-O8 -13° | 0.00
- 2: C1-C2-C3-C4 -113°; C2-C3-C4-C5 68°; C3-C4-C5-Cl6 -173°; C4-C5-C7-O8 -102° | 0.64
- 3: C1-C2-C3-C4 -119°; C2-C3-C4-C5 62°; C3-C4-C5-Cl6 -169°; C4-C5-C7-O8 -1° | 0.71
- 4: C1-C2-C3-C4 -118°; C2-C3-C4-C5 -176°; C3-C4-C5-Cl6 -66°; C4-C5-C7-O8 -13° | 1.03
- 5: C1-C2-C3-C4 117°; C2-C3-C4-C5 176°; C3-C4-C5-Cl6 58°; C4-C5-C7-O8 -22° | 1.13